Heats of reaction, calculated (gas phase, 298.15 K, ±2 kJ/mol)

| reaction | reaction enthalpy (kJ/mol) | Gibbs energy of reaction (kJ/mol) |
| --- | --- | --- |
| N#CC=CCCCl + Cl (hydrogen chloride) -> N#CC(Cl)CCCCl | -34 | 11 |
| N#CC=CCCCl + ClCl (chlorine) -> N#CC=CC(Cl)CCl + Cl (hydrogen chloride) | -115 | -112 |
| N#CC=CCCCl + BrBr (bromine) -> N#CC(Br)C(Br)CCCl | -91 | -42 |
| N#CC=CCCCl + Br (hydrogen bromide) -> N#CC(Br)CCCCl | -45 | 1 |
| N#CC=CCCO + Br (hydrogen bromide) -> N#CC(Br)CCCO | -44 | 2 |
| N#CC=CCCO + ClCl (chlorine) -> N#CC=CCC(O)Cl + Cl (hydrogen chloride) | -140 | -137 |
| N#CC=CCCO + BrBr (bromine) -> N#CC(Br)C(Br)CCO | -84 | -35 |
| N#CC=CCCO + O (water) -> N#CC(O)CCCO | -31 | 20 |
| N#CC=CCN + C=CC=C (1,3-butadiene) -> N#CC1CC=CCC1CN | -166 | -104 |
| N#CC=CCN + Br (hydrogen bromide) -> N#CC(Br)CCN | -50 | -5 |
| N#CC=CCN + [H][H] (hydrogen) -> N#CCCCN | -121 | -86 |
| N#CC=CCN + O (water) -> NCC=CC(N)=O | -73 | -27 |
| N#CC=CCS + BrBr (bromine) -> N#CC(Br)C(Br)CS | -86 | -38 |
| N#CC=CCS + Cl (hydrogen chloride) -> N#CCC(Cl)CS | -57 | -11 |
| N#CC=CCS + C (methane) -> C=CC#N (acrylonitrile) + CCS | 25 | 17 |
| N#CC=CCS + ClCl (chlorine) -> N#CC=CC(S)Cl + Cl (hydrogen chloride) | -107 | -104 |
| N#CC=CC[N+](=O)[O-] + O (water) -> N#CC(O)CC[N+](=O)[O-] | -34 | 13 |
| N#CC=CC[N+](=O)[O-] + Cl (hydrogen chloride) -> N#CC(Cl)CC[N+](=O)[O-] | -43 | 3 |
| N#CC=CC[N+](=O)[O-] + C=CC=C (1,3-butadiene) -> N#CC1CC=CCC1C[N+](=O)[O-] | -176 | -113 |
| N#CC=CC[N+](=O)[O-] + O (water) -> NC(=O)C=CC[N+](=O)[O-] | -81 | -35 |
| N#CCC=CC(F)F + Br (hydrogen bromide) -> N#CCCC(Br)C(F)F | -74 | -27 |
| N#CCC=CC(F)F + C=CC=C (1,3-butadiene) -> N#CCC1CC=CCC1C(F)F | -179 | -115 |
| N#CCC=CC(F)F + ClCl (chlorine) -> N#CC(Cl)C=CC(F)F + Cl (hydrogen chloride) | -93 | -91 |
| N#CCC=CC(F)F + [H][H] (hydrogen) -> N#CCCCC(F)F | -135 | -98 |
| N#CCC=CCC#N + C (methane) -> CC#N (acetonitrile) + CC=CCC#N | 2 | -5 |
| N#CCC=CCC#N + Br (hydrogen bromide) -> N#CCCC(Br)CC#N | -69 | -24 |
| N#CCC=CCC#N + C=CC=C (1,3-butadiene) -> N#CCC1CC=CCC1CC#N | -176 | -113 |
| N#CCC=CCC#N + BrBr (bromine) -> N#CCC(Br)C(Br)CC#N | -108 | -58 |
| N#CCC=CCC(N)=O + Cl (hydrogen chloride) -> N#CCC(Cl)CCC(N)=O | -69 | -27 |
| N#CCC=CCC(N)=O + C (methane) -> C=CCC(N)=O + CCC#N | 20 | 8 |
| N#CCC=CCC(N)=O + O (water) -> NC(=O)CC=CCC(N)=O | -85 | -39 |
| N#CCC=CCC(N)=O + O (water) -> N#CCCC(O)CC(N)=O | -65 | -14 |
| N#CCC=CCC1CC1 + Br (hydrogen bromide) -> N#CCC(Br)CCC1CC1 | -72 | -24 |
| N#CCC=CCC1CC1 + C (methane) -> C#N (hydrogen cyanide) + CCC=CCC1CC1 | 40 | 38 |
| N#CCC=CCC1CC1 + ClCl (chlorine) -> N#CCC=CCC1CC1Cl + Cl (hydrogen chloride) | -117 | -115 |
| N#CCC=CCC1CC1 + O (water) -> N#CCC(O)CCC1CC1 | -45 | 4 |
| N#CCC=CCCO + Br (hydrogen bromide) -> N#CCC(Br)CCCO | -66 | -17 |
| N#CCC=CCCO + ClCl (chlorine) -> N#CCC=CCC(O)Cl + Cl (hydrogen chloride) | -140 | -138 |
| N#CCC=CCCO + ClCl (chlorine) -> N#CCC=CC(Cl)CO + Cl (hydrogen chloride) | -126 | -122 |
| N#CCC=CCCO + C=CC=C (1,3-butadiene) -> N#CCC1CC=CCC1CCO | -161 | -93 |
| N#CCC=CCF + Br (hydrogen bromide) -> N#CCCC(Br)CF | -75 | -29 |
| N#CCC=CCF + C (methane) -> CC=CCC#N + CF (fluoromethane) | 18 | 12 |
| N#CCC=CCF + Cl (hydrogen chloride) -> N#CCCC(Cl)CF | -65 | -19 |
| N#CCC=CCF + ClCl (chlorine) -> N#CCC=CC(F)Cl + Cl (hydrogen chloride) | -124 | -122 |
| N#CCC=C[N+](=O)[O-] + 3 [H][H] (hydrogen) -> N#CCC=CN + 2 O (water) | -469 | -455 |
| N#CCC=C[N+](=O)[O-] + C (methane) -> C#N (hydrogen cyanide) + CCC=C[N+](=O)[O-] | 25 | 24 |
| N#CCC=C[N+](=O)[O-] + Cl (hydrogen chloride) -> N#CCCC(Cl)[N+](=O)[O-] | -51 | -6 |
| N#CCC=C[N+](=O)[O-] + O (water) -> N#CCCC(O)[N+](=O)[O-] | -67 | -20 |